Enthalpies of isomers, calculated (isolated molecules, 298.15 K):

C6H12O2S2 (±0.009 eV)

isomer: ΔH relative to the lowest isomer listed (eV)
CS[C@H]1CC[C@H]1S(C)(=O)=O: 0.135
CS[C@H]1CC[C@@H]1S(C)(=O)=O: 0.000

C13H19NO3S (±0.03 eV)

C#CO/N=C/[C@H]1CCC[C@H]2S[C@H](OCC)C[C@H]2O1: 5.191
O=C(O)[C@H]1[C@H](CCc2cncs2)CCCC[C@H]1O: 0.000